Conformers (calculated, gas phase, atoms numbered as in the SMILES, hydrogens last, machine-learned potential, ±0.4 kJ/mol):

**CC[C@@H]1C[C@]2(OC)OCSC[C@@]2(C(=O)OC)CC[C@@H]1C#N**

conformer: shape | ΔE (kJ/mol)
1: C1-C2-C3-C4 -177°; C4-C5-O6-C7 -56°; C11-C12-C13-O14 -131°; C12-C13-O15-C16 180°; C4 on C5 equatorial; O6 on C5 axial; C13 on C12 axial; C17 on C12 equatorial | 0.0
2: C1-C2-C3-C4 -176°; C4-C5-O6-C7 -54°; C11-C12-C13-O14 58°; C12-C13-O15-C16 -179°; C4 on C5 equatorial; O6 on C5 axial; C13 on C12 axial; C17 on C12 equatorial | 1.4
3: C1-C2-C3-C4 -59°; C4-C5-O6-C7 -56°; C11-C12-C13-O14 -132°; C12-C13-O15-C16 -179°; C4 on C5 equatorial; O6 on C5 axial; C13 on C12 axial; C17 on C12 equatorial | 6.4
4: C1-C2-C3-C4 -58°; C4-C5-O6-C7 -58°; C11-C12-C13-O14 64°; C12-C13-O15-C16 174°; C4 on C5 equatorial; O6 on C5 axial; C13 on C12 axial; C17 on C12 equatorial | 10.6

**COC(=O)[C@@]12CC[C@@H](C#N)N[C@@H]1CC2**

1: C1-O2-C3-O4 1°; O2-C3-C5-C6 79° | 0.0
2: C1-O2-C3-O4 -1°; O2-C3-C5-C6 -66° | 1.0
3: C1-O2-C3-O4 0°; O2-C3-C5-C6 -50° | 1.2
4: C1-O2-C3-O4 0°; O2-C3-C5-C6 49° | 2.9
5: C1-O2-C3-O4 -1°; O2-C3-C5-C6 -70° | 3.1

**COC(=O)[C@@]12CC[C@@H](C#N)N[C@H]1CC2**

1: C1-O2-C3-O4 0°; O2-C3-C5-C6 57°; C3 on C5 axial; C14 on C5 equatorial; C9 on C8 equatorial; C13 on C12 equatorial; hydrogen bond N11-H···O4 2.25 Å | 0.0
2: C1-O2-C3-O4 1°; O2-C3-C5-C6 -123°; C3 on C5 axial; C14 on C5 equatorial; C9 on C8 equatorial; C13 on C12 equatorial | 6.7
3: C1-O2-C3-O4 2°; O2-C3-C5-C6 5°; C3 on C5 axial; C14 on C5 equatorial; C9 on C8 equatorial; C13 on C12 equatorial | 15.2

**COC(=O)[C@@]12CC[C@H](C#N)N[C@@H]1CC2**

1: C1-O2-C3-O4 0°; O2-C3-C5-C6 180°; C3 on C5 axial; C14 on C5 axial; C9 on C8 axial; C13 on C12 axial | 0.0
2: C1-O2-C3-O4 0°; O2-C3-C5-C6 57° | 12.0
3: C1-O2-C3-O4 0°; O2-C3-C5-C6 -67° | 12.9
4: C1-O2-C3-O4 1°; O2-C3-C5-C6 78° | 13.3

**COC(=O)[C@]12CC[C@@H](C#N)N[C@@H]1CC2**

1: C1-O2-C3-O4 -2°; O2-C3-C5-C6 129°; C3 on C5 axial; C14 on C5 equatorial; C9 on C8 axial; C13 on C12 equatorial | 0.0
2: C1-O2-C3-O4 2°; O2-C3-C5-C6 172°; C3 on C5 axial; C14 on C5 equatorial; C9 on C8 axial; C13 on C12 equatorial | 0.8
3: C1-O2-C3-O4 0°; O2-C3-C5-C6 -32°; C3 on C5 axial; C14 on C5 equatorial; C9 on C8 axial; C13 on C12 equatorial | 2.5

**C[Si](C)(C)OC(=O)CC(=O)O**

1: C1-Si2-O5-C6 -68°; Si2-O5-C6-O7 11°; O5-C6-C8-C9 72°; C6-C8-C9-O10 9°; C8-C9-O11-H23 -178° | 0.0
2: C1-Si2-O5-C6 -62°; Si2-O5-C6-O7 0°; O5-C6-C8-C9 178°; C6-C8-C9-O10 99°; C8-C9-O11-H23 177° | 1.2
3: C1-Si2-O5-C6 64°; Si2-O5-C6-O7 -3°; O5-C6-C8-C9 -46°; C6-C8-C9-O10 125°; C8-C9-O11-H23 -180° | 1.5
4: C1-Si2-O5-C6 60°; Si2-O5-C6-O7 4°; O5-C6-C8-C9 109°; C6-C8-C9-O10 140°; C8-C9-O11-H23 -180° | 4.7